Calculated geometry (isolated molecules, Å, at the energy minimum)

16
C4H7NO4
O 1.62 1.97 0.41
C -0.20 -2.34 -0.60
H 0.79 -1.61 1.21
C 0.57 1.07 0.50
C -0.73 1.78 0.05
H -1.61 0.08 -0.03
H 0.42 0.75 1.54
O -0.73 2.98 -0.12
H -0.29 -2.13 -1.66
O -1.08 -1.57 0.23
O -1.80 1.03 -0.14
H -0.13 -3.39 -0.33
N 0.85 -0.12 -0.26
C 0.37 -1.32 0.26
H 1.21 2.83 0.22
H 0.73 -0.01 -1.26
SMILES: O=C(O)[C@H](O)N[C@@H]1CO1

18
C4H9NO3S
H -3.24 0.82 -1.69
H 0.72 0.25 -1.46
H 2.02 -1.24 1.37
C 2.40 -0.53 -0.36
H 2.91 -0.89 -1.25
H 0.49 0.97 0.81
N 0.26 0.00 0.62
C -1.83 0.77 -0.47
O 2.67 -1.43 0.69
S -1.95 0.28 2.17
O -1.44 1.88 -0.73
H 2.80 0.47 -0.13
H -1.45 -1.16 0.38
C -1.18 -0.12 0.58
H -1.74 1.59 2.07
C 0.91 -0.42 -0.62
O -2.87 0.18 -1.07
H 0.53 -1.41 -0.88
SMILES: O=C(O)[C@H](S)NCCO

14
C3H6ClNO2S
S 1.69 -1.28 -0.07
C -0.52 -0.47 -1.51
O -1.68 -0.76 -1.43
H -0.45 -0.67 -3.36
H 0.88 -2.27 0.32
O 0.16 -0.41 -2.66
C 0.35 -0.08 -0.33
N -0.49 0.05 0.84
C 0.02 0.84 1.88
Cl 0.29 2.61 1.43
H -0.67 0.87 2.71
H -1.45 0.24 0.59
H 1.00 0.49 2.19
H 0.86 0.85 -0.59
SMILES: O=C(O)[C@H](S)NCCl

11
C2H4FNO2S
N 0.48 1.41 0.75
S -1.98 0.75 0.05
O 0.08 -2.02 -0.04
H -0.46 -0.25 1.56
F 1.76 0.89 1.14
C -0.34 0.23 0.59
H 0.70 1.74 -0.20
H 0.43 -2.57 -0.75
H -1.62 0.96 -1.22
C 0.22 -0.75 -0.42
O 0.72 -0.40 -1.46
SMILES: O=C(O)[C@H](S)NF

12
C2H5NO2S2
C -0.36 0.59 -0.01
H 2.54 0.29 0.30
S -1.90 0.75 -0.98
O -0.90 -1.39 1.18
S 2.12 1.54 0.06
O 0.78 -1.51 -0.30
H -0.47 1.11 0.94
H 0.84 0.74 -1.64
H -2.59 -0.16 -0.30
C -0.08 -0.88 0.25
H -0.67 -2.32 1.27
N 0.67 1.24 -0.77
SMILES: O=C(O)[C@H](S)NS

17
C3H9NO3Si
H 2.88 1.37 -0.23
H 0.12 0.18 1.38
H -2.81 0.76 -0.65
H -1.00 -0.48 -1.23
O 1.10 0.87 -1.55
H -2.22 0.90 1.02
C -1.92 0.87 -0.02
O 2.28 0.89 0.35
N -1.11 -0.31 -0.24
O -1.27 2.10 -0.25
H -0.13 -2.68 1.58
C 0.21 -0.25 0.38
H 0.65 -2.71 -0.71
H -0.90 2.09 -1.14
Si 0.77 -2.05 0.60
H 2.16 -2.12 1.07
C 1.20 0.57 -0.39
SMILES: O=C(O)[C@H]([SiH3])NCO